# Calculated bonds broken and formed (gas phase, 298.15 K, bond dissociation enthalpies in kcal/mol, from a machine-learned potential, ±0.6 kcal/mol)

COC(=O)CC=CCC(C)(C)C + chlorine (ClCl) → CC(C)(C)CCl + COC(=O)CC=CCl; broken C-C in COC(=O)CC=CCC(C)(C)C 101.9, Cl-Cl in chlorine (ClCl) 57.8; formed C-Cl in CC(C)(C)CCl 86.1, C-Cl in COC(=O)CC=CCl 96.0; ΔH 159.7 - 182.1 = -22.4 kcal/mol